Computed bond strengths (gas phase, 298.15 K, from a machine-learned potential, ±0.5 kcal/mol)

**COC(=N)CC#N**

{"bond": "C-O", "radicals_formed": "[CH3] + N#CCC(=N)[O]", "bond_dissociation_enthalpy_kcal_per_mol": 79.0}
{"bond": "C-C", "radicals_formed": "CO[C]=N + [CH2]C#N", "bond_dissociation_enthalpy_kcal_per_mol": 84.2}
{"bond": "C-H", "radicals_formed": "COC(=N)[CH]C#N + [H]", "bond_dissociation_enthalpy_kcal_per_mol": 87.5}
{"bond": "C-H", "radicals_formed": "[CH2]OC(=N)CC#N + [H]", "bond_dissociation_enthalpy_kcal_per_mol": 97.7}
{"bond": "C-O", "radicals_formed": "C[O] + N#CC[C]=N", "bond_dissociation_enthalpy_kcal_per_mol": 98.6}
{"bond": "N-H", "radicals_formed": "COC(=[N])CC#N + [H]", "bond_dissociation_enthalpy_kcal_per_mol": 99.0}
{"bond": "C-C", "radicals_formed": "[CH2]C(=N)OC + [C]#N", "bond_dissociation_enthalpy_kcal_per_mol": 111.0}

**NS(=O)(=O)CC1CC1**

{"bond": "C-S", "radicals_formed": "N[S](=O)=O + [CH2]C1CC1", "bond_dissociation_enthalpy_kcal_per_mol": 72.9}
{"bond": "N-S", "radicals_formed": "[NH2] + O=[S](=O)CC1CC1", "bond_dissociation_enthalpy_kcal_per_mol": 77.6}
{"bond": "C-H", "radicals_formed": "NS(=O)(=O)[CH]C1CC1 + [H]", "bond_dissociation_enthalpy_kcal_per_mol": 98.0}
{"bond": "C-C", "radicals_formed": "[CH2]S(N)(=O)=O + [CH]1CC1", "bond_dissociation_enthalpy_kcal_per_mol": 101.9}
{"bond": "N-H", "radicals_formed": "[NH]S(=O)(=O)CC1CC1 + [H]", "bond_dissociation_enthalpy_kcal_per_mol": 105.9}
{"bond": "C-H", "radicals_formed": "NS(=O)(=O)C[C]1CC1 + [H]", "bond_dissociation_enthalpy_kcal_per_mol": 107.7}
{"bond": "C-H", "radicals_formed": "NS(=O)(=O)CC1[CH]C1 + [H]", "bond_dissociation_enthalpy_kcal_per_mol": 109.1}

**CC(=O)NN1CC(CN)CC1=O**

{"bond": "C-N", "radicals_formed": "C[C]=O + [NH]N1CC(CN)CC1=O", "bond_dissociation_enthalpy_kcal_per_mol": 74.9}
{"bond": "C-C", "radicals_formed": "CC(=O)NN1C[CH]CC1=O + [CH2]N", "bond_dissociation_enthalpy_kcal_per_mol": 81.5}
{"bond": "N-N", "radicals_formed": "CC([NH])=O + NCC1C[N]C(=O)C1", "bond_dissociation_enthalpy_kcal_per_mol": 82.1}
{"bond": "C-N", "radicals_formed": "[CH2]C1CC(=O)N(NC(C)=O)C1 + [NH2]", "bond_dissociation_enthalpy_kcal_per_mol": 86.1}
{"bond": "C-C", "radicals_formed": "[CH3] + NCC1CC(=O)N(N[C]=O)C1", "bond_dissociation_enthalpy_kcal_per_mol": 89.9}
{"bond": "N-H", "radicals_formed": "CC(=O)[N]N1CC(CN)CC1=O + [H]", "bond_dissociation_enthalpy_kcal_per_mol": 91.2}
{"bond": "C-H", "radicals_formed": "CC(=O)NN1CC([CH]N)CC1=O + [H]", "bond_dissociation_enthalpy_kcal_per_mol": 92.2}
{"bond": "C-H", "radicals_formed": "CC(=O)NN1[CH]C(CN)CC1=O + [H]", "bond_dissociation_enthalpy_kcal_per_mol": 93.2}
{"bond": "C-H", "radicals_formed": "CC(=O)NN1CC(CN)[CH]C1=O + [H]", "bond_dissociation_enthalpy_kcal_per_mol": 95.3}
{"bond": "C-H", "radicals_formed": "CC(=O)NN1C[C](CN)CC1=O + [H]", "bond_dissociation_enthalpy_kcal_per_mol": 97.3}
{"bond": "C-H", "radicals_formed": "[CH2]C(=O)NN1CC(CN)CC1=O + [H]", "bond_dissociation_enthalpy_kcal_per_mol": 98.7}
{"bond": "N-H", "radicals_formed": "CC(=O)NN1CC(C[NH])CC1=O + [H]", "bond_dissociation_enthalpy_kcal_per_mol": 99.5}

**C#Cc1cnc(C(=O)OC)nc1**

{"bond": "C-O", "radicals_formed": "C#Cc1cnc(C([O])=O)nc1 + [CH3]", "bond_dissociation_enthalpy_kcal_per_mol": 86.4}
{"bond": "C-C", "radicals_formed": "C#Cc1cn[c]nc1 + CO[C]=O", "bond_dissociation_enthalpy_kcal_per_mol": 97.9}
{"bond": "C-O", "radicals_formed": "C#Cc1cnc([C]=O)nc1 + C[O]", "bond_dissociation_enthalpy_kcal_per_mol": 98.5}
{"bond": "C-H", "radicals_formed": "C#Cc1cnc(C(=O)O[CH2])nc1 + [H]", "bond_dissociation_enthalpy_kcal_per_mol": 99.1}
{"bond": "C-H", "radicals_formed": "C#Cc1[c]nc(C(=O)OC)nc1 + [H]", "bond_dissociation_enthalpy_kcal_per_mol": 107.6}
{"bond": "C-H", "radicals_formed": "[C]#Cc1cnc(C(=O)OC)nc1 + [H]", "bond_dissociation_enthalpy_kcal_per_mol": 132.8}
{"bond": "C-C", "radicals_formed": "[C]#C + COC(=O)c1nc[c]cn1", "bond_dissociation_enthalpy_kcal_per_mol": 140.8}

**CC(=O)NC1COC([N+](=O)[O-])C1**

{"bond": "C-N", "radicals_formed": "CC(=O)NC1C[CH]OC1 + O=[N+][O-]", "bond_dissociation_enthalpy_kcal_per_mol": 60.7}
{"bond": "C-C", "radicals_formed": "[CH3] + O=[C]NC1COC([N+](=O)[O-])C1", "bond_dissociation_enthalpy_kcal_per_mol": 89.7}
{"bond": "C-H", "radicals_formed": "CC(=O)NC1CO[C]([N+](=O)[O-])C1 + [H]", "bond_dissociation_enthalpy_kcal_per_mol": 93.0}
{"bond": "C-N", "radicals_formed": "CC([NH])=O + O=[N+]([O-])C1C[CH]CO1", "bond_dissociation_enthalpy_kcal_per_mol": 95.6}
{"bond": "C-H", "radicals_formed": "CC(=O)N[C]1COC([N+](=O)[O-])C1 + [H]", "bond_dissociation_enthalpy_kcal_per_mol": 95.7}
{"bond": "C-H", "radicals_formed": "CC(=O)NC1[CH]OC([N+](=O)[O-])C1 + [H]", "bond_dissociation_enthalpy_kcal_per_mol": 96.4}
{"bond": "C-N", "radicals_formed": "C[C]=O + [NH]C1COC([N+](=O)[O-])C1", "bond_dissociation_enthalpy_kcal_per_mol": 98.9}
{"bond": "C-H", "radicals_formed": "[CH2]C(=O)NC1COC([N+](=O)[O-])C1 + [H]", "bond_dissociation_enthalpy_kcal_per_mol": 100.3}
{"bond": "C-H", "radicals_formed": "CC(=O)NC1[CH]C([N+](=O)[O-])OC1 + [H]", "bond_dissociation_enthalpy_kcal_per_mol": 100.6}
{"bond": "N-H", "radicals_formed": "CC(=O)[N]C1COC([N+](=O)[O-])C1 + [H]", "bond_dissociation_enthalpy_kcal_per_mol": 109.0}

**O=C(C=CC(O)[SiH3])c1ccccc1**

{"bond": "C-Si", "radicals_formed": "O=C(C=C[CH]O)c1ccccc1 + [SiH3]", "bond_dissociation_enthalpy_kcal_per_mol": 50.5}
{"bond": "C-H", "radicals_formed": "O=C(C=C[C](O)[SiH3])c1ccccc1 + [H]", "bond_dissociation_enthalpy_kcal_per_mol": 66.4}
{"bond": "C-O", "radicals_formed": "O=C(C=C[CH][SiH3])c1ccccc1 + [OH]", "bond_dissociation_enthalpy_kcal_per_mol": 73.5}
{"bond": "Si-H", "radicals_formed": "O=C(C=CC(O)[SiH2])c1ccccc1 + [H]", "bond_dissociation_enthalpy_kcal_per_mol": 92.0}
{"bond": "C-C", "radicals_formed": "[CH]=CC(=O)c1ccccc1 + O[CH][SiH3]", "bond_dissociation_enthalpy_kcal_per_mol": 94.5}
{"bond": "O-H", "radicals_formed": "[O]C([SiH3])C=CC(=O)c1ccccc1 + [H]", "bond_dissociation_enthalpy_kcal_per_mol": 96.0}
{"bond": "C-C", "radicals_formed": "O=[C]C=CC(O)[SiH3] + [c]1ccccc1", "bond_dissociation_enthalpy_kcal_per_mol": 97.2}
{"bond": "C-C", "radicals_formed": "O=[C]c1ccccc1 + [CH]=CC(O)[SiH3]", "bond_dissociation_enthalpy_kcal_per_mol": 97.5}
{"bond": "C-H", "radicals_formed": "O=C(C=[C]C(O)[SiH3])c1ccccc1 + [H]", "bond_dissociation_enthalpy_kcal_per_mol": 105.6}
{"bond": "C-H", "radicals_formed": "O=C([C]=CC(O)[SiH3])c1ccccc1 + [H]", "bond_dissociation_enthalpy_kcal_per_mol": 106.8}
{"bond": "C-H", "radicals_formed": "O=C(C=CC(O)[SiH3])c1[c]cccc1 + [H]", "bond_dissociation_enthalpy_kcal_per_mol": 111.2}
{"bond": "C-H", "radicals_formed": "O=C(C=CC(O)[SiH3])c1c[c]ccc1 + [H]", "bond_dissociation_enthalpy_kcal_per_mol": 112.7}
{"bond": "C-H", "radicals_formed": "O=C(C=CC(O)[SiH3])c1cc[c]cc1 + [H]", "bond_dissociation_enthalpy_kcal_per_mol": 112.8}

**NC(=O)C(CC1CO1)=NO**

{"bond": "N-O", "radicals_formed": "[N]=C(CC1CO1)C(N)=O + [OH]", "bond_dissociation_enthalpy_kcal_per_mol": 63.2}
{"bond": "C-C", "radicals_formed": "[CH2]C(=NO)C(N)=O + [CH]1CO1", "bond_dissociation_enthalpy_kcal_per_mol": 83.3}
{"bond": "O-H", "radicals_formed": "NC(=O)C(CC1CO1)=N[O] + [H]", "bond_dissociation_enthalpy_kcal_per_mol": 84.8}
{"bond": "C-H", "radicals_formed": "NC(=O)C([CH]C1CO1)=NO + [H]", "bond_dissociation_enthalpy_kcal_per_mol": 90.4}
{"bond": "C-C", "radicals_formed": "N[C]=O + ON=[C]CC1CO1", "bond_dissociation_enthalpy_kcal_per_mol": 95.1}
{"bond": "C-C", "radicals_formed": "NC(=O)[C]=NO + [CH2]C1CO1", "bond_dissociation_enthalpy_kcal_per_mol": 99.6}
{"bond": "C-N", "radicals_formed": "[NH2] + O=[C]C(CC1CO1)=NO", "bond_dissociation_enthalpy_kcal_per_mol": 102.8}
{"bond": "C-H", "radicals_formed": "NC(=O)C(C[C]1CO1)=NO + [H]", "bond_dissociation_enthalpy_kcal_per_mol": 103.6}
{"bond": "C-H", "radicals_formed": "NC(=O)C(CC1[CH]O1)=NO + [H]", "bond_dissociation_enthalpy_kcal_per_mol": 104.3}
{"bond": "N-H", "radicals_formed": "[NH]C(=O)C(CC1CO1)=NO + [H]", "bond_dissociation_enthalpy_kcal_per_mol": 115.6}

**C=C(C)C[N+](=O)[O-]**

{"bond": "C-N", "radicals_formed": "[CH2]C(=C)C + O=[N+][O-]", "bond_dissociation_enthalpy_kcal_per_mol": 47.6}
{"bond": "C-H", "radicals_formed": "C=C(C)[CH][N+](=O)[O-] + [H]", "bond_dissociation_enthalpy_kcal_per_mol": 86.5}
{"bond": "C-H", "radicals_formed": "[CH2]C(=C)C[N+](=O)[O-] + [H]", "bond_dissociation_enthalpy_kcal_per_mol": 89.2}
{"bond": "C-C", "radicals_formed": "C=[C]C + [CH2][N+](=O)[O-]", "bond_dissociation_enthalpy_kcal_per_mol": 98.4}
{"bond": "C-C", "radicals_formed": "C=[C]C[N+](=O)[O-] + [CH3]", "bond_dissociation_enthalpy_kcal_per_mol": 101.7}
{"bond": "C-H", "radicals_formed": "[CH]=C(C)C[N+](=O)[O-] + [H]", "bond_dissociation_enthalpy_kcal_per_mol": 112.7}